Conformers (computed, gas phase, atoms numbered as in the SMILES, hydrogens last, from a machine-learned potential, ±0.1 kcal/mol):

CO[C@@H]1O[C@@H]1C(F)F:

{"conformer": "1", "shape": "C1-O2-C3-O4 -81°; O4-C5-C6-F7 80°", "delta_e_kcal_per_mol": 0.00}
{"conformer": "2", "shape": "C1-O2-C3-O4 169°; O4-C5-C6-F7 -156°", "delta_e_kcal_per_mol": 1.77}
{"conformer": "3", "shape": "C1-O2-C3-O4 -79°; O4-C5-C6-F7 -160°", "delta_e_kcal_per_mol": 4.15}

14
CO[C@@H]1O[C@@H]1C(F)F conformer 1, 0.00 kcal/mol
C -1.151 1.841 0.683
O -0.096 0.887 0.642
C 0.160 0.468 -0.631
O -0.691 -0.538 -1.165
C 0.663 -0.879 -0.835
C 0.816 -1.801 0.335
F 0.589 -3.077 -0.065
F 2.101 -1.740 0.768
H -1.241 2.161 1.715
H -0.915 2.701 0.054
H -2.087 1.391 0.351
H 0.397 1.260 -1.335
H 1.309 -1.108 -1.674
H 0.147 -1.565 1.157

14
CO[C@@H]1O[C@@H]1C(F)F conformer 2, 1.77 kcal/mol
C -1.661 -0.818 0.828
O -1.326 0.253 -0.044
C -0.251 0.966 0.432
O 0.280 1.874 -0.480
C 1.090 0.742 -0.115
C 1.267 -0.266 -1.205
F 1.562 -1.471 -0.641
F 2.323 0.076 -1.984
H -1.890 -0.448 1.830
H -0.846 -1.542 0.888
H -2.542 -1.292 0.411
H -0.371 1.332 1.449
H 1.980 0.966 0.459
H 0.385 -0.371 -1.829

14
CO[C@@H]1O[C@@H]1C(F)F conformer 3, 4.15 kcal/mol
C 1.048 0.734 -1.900
O 0.510 0.824 -0.587
C 0.709 -0.319 0.118
O -0.156 -1.429 -0.133
C -0.255 -0.747 1.119
C -1.556 -0.044 1.404
F -1.328 0.882 2.374
F -2.063 0.585 0.332
H 0.960 1.719 -2.342
H 2.101 0.441 -1.866
H 0.489 0.010 -2.492
H 1.751 -0.613 0.219
H 0.099 -1.307 1.979
H -2.309 -0.739 1.776

CC#C/C=C\C(=O)C[Si](C)(C)C:

{"conformer": "1", "shape": "C4-C5-C6-O7 175°; C5-C6-C8-Si9 96°; C6-C8-Si9-C10 -43°", "delta_e_kcal_per_mol": 0.00}
{"conformer": "2", "shape": "C4-C5-C6-O7 -176°; C5-C6-C8-Si9 -97°; C6-C8-Si9-C10 -73°", "delta_e_kcal_per_mol": 0.14}
{"conformer": "3", "shape": "C4-C5-C6-O7 6°; C5-C6-C8-Si9 -90°; C6-C8-Si9-C10 60°", "delta_e_kcal_per_mol": 2.17}
{"conformer": "4", "shape": "C4-C5-C6-O7 180°; C5-C6-C8-Si9 -180°; C6-C8-Si9-C10 -62°", "delta_e_kcal_per_mol": 2.48}

C=C/C=C(/C(=O)S)c1ccc(Cl)cc1:

{"conformer": "1", "shape": "C1-C2-C3-C4 180°; C3-C4-C5-O6 0°; C4-C5-S7-H19 180°; C3-C4-C8-C9 -90°", "delta_e_kcal_per_mol": 0.00}
{"conformer": "2", "shape": "C1-C2-C3-C4 -178°; C3-C4-C5-O6 171°; C4-C5-S7-H19 179°; C3-C4-C8-C9 56°", "delta_e_kcal_per_mol": 0.67}
{"conformer": "3", "shape": "C1-C2-C3-C4 -178°; C3-C4-C5-O6 11°; C4-C5-S7-H19 1°; C3-C4-C8-C9 70°", "delta_e_kcal_per_mol": 1.39}
{"conformer": "4", "shape": "C1-C2-C3-C4 178°; C3-C4-C5-O6 -138°; C4-C5-S7-H19 11°; C3-C4-C8-C9 125°", "delta_e_kcal_per_mol": 3.02}
{"conformer": "5", "shape": "C1-C2-C3-C4 26°; C3-C4-C5-O6 6°; C4-C5-S7-H19 178°; C3-C4-C8-C9 71°", "delta_e_kcal_per_mol": 3.63}

NCc1ccncc1C(F)(F)F:

{"conformer": "1", "shape": "H13-N1-C2-C3 -55°; N1-C2-C3-C4 87°; C7-C8-C9-F10 115°", "delta_e_kcal_per_mol": 0.00}
{"conformer": "2", "shape": "H13-N1-C2-C3 70°; N1-C2-C3-C4 78°; C7-C8-C9-F10 113°", "delta_e_kcal_per_mol": 0.44}
{"conformer": "3", "shape": "H13-N1-C2-C3 172°; N1-C2-C3-C4 117°; C7-C8-C9-F10 147°", "delta_e_kcal_per_mol": 2.26}

19
NCc1ccncc1C(F)(F)F conformer 1, 0.00 kcal/mol
N -0.211 2.407 0.873
C 0.707 1.602 0.072
C 0.111 0.304 -0.428
C -0.600 0.294 -1.623
C -1.214 -0.872 -2.059
N -1.168 -2.025 -1.390
C -0.481 -2.027 -0.247
C 0.168 -0.909 0.268
C 0.931 -1.030 1.554
F 2.244 -0.825 1.378
F 0.795 -2.234 2.111
F 0.522 -0.130 2.465
H -1.066 2.578 0.360
H -0.466 1.908 1.714
H 1.602 1.419 0.661
H 1.009 2.192 -0.792
H -0.672 1.197 -2.216
H -1.768 -0.884 -2.988
H -0.442 -2.966 0.285

19
NCc1ccncc1C(F)(F)F conformer 2, 0.44 kcal/mol
N 2.280 0.980 -0.249
C 0.991 1.324 0.352
C 0.157 0.075 0.485
C 0.422 -0.813 1.522
C -0.320 -1.978 1.640
N -1.301 -2.320 0.802
C -1.553 -1.479 -0.199
C -0.861 -0.287 -0.401
C -1.220 0.583 -1.570
F -1.762 1.748 -1.187
F -2.096 -0.004 -2.386
F -0.139 0.887 -2.310
H 2.145 0.726 -1.219
H 2.887 1.790 -0.242
H 0.441 2.097 -0.187
H 1.184 1.704 1.355
H 1.211 -0.593 2.227
H -0.120 -2.674 2.445
H -2.345 -1.765 -0.877

19
NCc1ccncc1C(F)(F)F conformer 3, 2.26 kcal/mol
N -1.442 1.867 -0.251
C -0.094 1.702 0.284
C 0.443 0.341 -0.078
C 1.567 0.254 -0.891
C 2.068 -0.986 -1.267
N 1.525 -2.142 -0.889
C 0.450 -2.066 -0.104
C -0.126 -0.874 0.328
C -1.352 -0.981 1.198
F -1.439 0.003 2.098
F -1.338 -2.129 1.893
F -2.480 -0.982 0.487
H -1.856 2.723 0.092
H -1.417 1.927 -1.260
H -0.147 1.801 1.366
H 0.623 2.446 -0.076
H 2.051 1.157 -1.236
H 2.943 -1.052 -1.901
H 0.022 -3.009 0.206

OB(O)CNc1nnsn1:

{"conformer": "1", "shape": "H11-O1-B2-O3 -1°; O1-B2-O3-H12 177°; O1-B2-C4-N5 131°; B2-C4-N5-C6 73°; C4-N5-C6-N7 162°; hydrogen bond O3-H···N10 1.92 Å", "delta_e_kcal_per_mol": 0.00}
{"conformer": "2", "shape": "H11-O1-B2-O3 -2°; O1-B2-O3-H12 179°; O1-B2-C4-N5 -161°; B2-C4-N5-C6 74°; C4-N5-C6-N7 -22°", "delta_e_kcal_per_mol": 1.63}
{"conformer": "3", "shape": "H11-O1-B2-O3 0°; O1-B2-O3-H12 0°; O1-B2-C4-N5 6°; B2-C4-N5-C6 -172°; C4-N5-C6-N7 -11°", "delta_e_kcal_per_mol": 4.44}

15
OB(O)CNc1nnsn1 conformer 1, 0.00 kcal/mol
O 2.008 -1.320 1.948
B 1.154 -0.487 1.293
O 0.443 0.426 1.996
C 1.101 -0.637 -0.293
N -0.242 -0.737 -0.872
C -1.077 0.316 -0.954
N -2.151 0.246 -1.827
N -2.867 1.312 -1.767
S -2.224 2.365 -0.667
N -0.965 1.424 -0.239
H 2.023 -1.135 2.890
H -0.087 0.992 1.417
H 1.627 -1.548 -0.567
H 1.643 0.195 -0.758
H -0.384 -1.412 -1.601

15
OB(O)CNc1nnsn1 conformer 2, 1.63 kcal/mol
O -1.043 0.807 -2.493
B -0.147 0.778 -1.475
O 0.284 1.939 -0.914
C 0.449 -0.626 -1.049
N 1.026 -0.596 0.301
C 0.174 -0.562 1.366
N -1.115 -0.115 1.183
N -1.763 -0.099 2.305
S -0.775 -0.632 3.511
N 0.531 -0.901 2.594
H -1.316 1.702 -2.707
H 0.906 1.773 -0.202
H 1.263 -0.865 -1.734
H -0.297 -1.417 -1.152
H 1.825 -1.185 0.465

15
OB(O)CNc1nnsn1 conformer 3, 4.44 kcal/mol
O 0.499 1.450 -1.974
B 0.997 0.213 -1.678
O 1.917 -0.457 -2.424
C 0.482 -0.486 -0.366
N -0.570 0.282 0.270
C -1.051 -0.034 1.490
N -0.704 -1.238 2.070
N -1.278 -1.379 3.221
S -2.201 -0.052 3.539
N -1.872 0.751 2.174
H 0.832 1.858 -2.773
H 2.230 -0.006 -3.208
H 1.330 -0.629 0.312
H 0.129 -1.492 -0.602
H -0.741 1.218 -0.052

CO[C@@H]1CCCC[C@@H]1Nc1ncc(NO)c(Cl)c1NC(C)=O:

{"conformer": "1", "shape": "C1-O2-C3-C4 -76°; C7-C8-N9-C10 70°; C8-N9-C10-N11 19°; C12-C13-N14-O15 -29°; C13-N14-O15-H39 124°; O2 on C3 axial; N9 on C8 equatorial", "delta_e_kcal_per_mol": 0.00}
{"conformer": "2", "shape": "C1-O2-C3-C4 -78°; C7-C8-N9-C10 164°; C8-N9-C10-N11 -16°; C12-C13-N14-O15 -27°; C13-N14-O15-H39 125°; O2 on C3 axial; N9 on C8 equatorial", "delta_e_kcal_per_mol": 2.22}
{"conformer": "3", "shape": "C1-O2-C3-C4 -81°; C7-C8-N9-C10 75°; C8-N9-C10-N11 9°; C12-C13-N14-O15 27°; C13-N14-O15-H39 -123°; hydrogen bond N9-H···O22 1.97 Å", "delta_e_kcal_per_mol": 5.87}
{"conformer": "4", "shape": "C1-O2-C3-C4 -70°; C7-C8-N9-C10 68°; C8-N9-C10-N11 10°; C12-C13-N14-O15 -28°; C13-N14-O15-H39 123°; hydrogen bond N9-H···O22 2.03 Å", "delta_e_kcal_per_mol": 6.35}
{"conformer": "5", "shape": "C1-O2-C3-C4 -78°; C7-C8-N9-C10 71°; C8-N9-C10-N11 -3°; C12-C13-N14-O15 -26°; C13-N14-O15-H39 122°; hydrogen bond N9-H···O22 2.00 Å", "delta_e_kcal_per_mol": 7.73}